## Vibrations, calculated (gas phase, harmonic)

### NCc1cccc(C(=O)CC2CC2)c1, C12H15NO

Harmonic vibrations (cm^-1): 27, 44, 45, 83, 92, 136, 166, 201, 262, 275, 303, 364, 384, 412, 424, 467, 482, 566, 620, 666, 707, 755, 778, 803, 820, 854, 858, 888, 903, 933, 950, 970, 995, 1008, 1011, 1017, 1040, 1051, 1068, 1074, 1114, 1133, 1148, 1178, 1182, 1200, 1201, 1231, 1265, 1270, 1291, 1336, 1346, 1361, 1427, 1433, 1461, 1468, 1477, 1515, 1521, 1522, 1635, 1650, 1661, 1743, 2999, 3022, 3058, 3063, 3141, 3146, 3171, 3185, 3194, 3208, 3213, 3228, 3242, 3502, 3592
Zero-point energy: 154.7 kcal/mol
Entropy at 298.15 K (vibrations below 60 cm^-1 counted as 60): 489.0 J/(mol K)
Rotational constants (GHz): 1.134, 0.371, 0.289

### CSc1cc([C@](NO)([C@H]2CN[C@@H](CN)C2)[C@H](C#N)C(N)=O)sn1, C13H20N6O2S2

Harmonic vibrations (cm^-1): 30, 41, 46, 59, 61, 67, 80, 99, 100, 122, 144, 156, 159, 183, 200, 208, 218, 220, 244, 246, 283, 290, 313, 318, 336, 365, 382, 411, 423, 430, 456, 462, 474, 516, 536, 561, 578, 608, 645, 662, 674, 702, 711, 743, 753, 787, 826, 828, 835, 859, 869, 884, 897, 928, 940, 944, 981, 984, 987, 997, 1012, 1030, 1040, 1042, 1066, 1100, 1119, 1119, 1121, 1145, 1156, 1177, 1196, 1231, 1253, 1257, 1266, 1277, 1312, 1322, 1332, 1350, 1352, 1362, 1379, 1383, 1389, 1401, 1413, 1418, 1443, 1463, 1465, 1483, 1490, 1501, 1511, 1561, 1597, 1634, 1666, 1759, 2282, 2944, 2992, 3036, 3061, 3065, 3077, 3084, 3089, 3129, 3129, 3161, 3163, 3215, 3468, 3476, 3504, 3530, 3591, 3596, 3731
Zero-point energy: 217.0 kcal/mol
Entropy at 298.15 K (vibrations below 60 cm^-1 counted as 60): 682.6 J/(mol K)
Rotational constants (GHz): 0.380, 0.141, 0.130

### CSc1cc([C@](NO)([C@@H]2CN[C@H](CN)C2)[C@H](C#N)C(N)=O)sn1, C13H20N6O2S2

Harmonic vibrations (cm^-1): 12, 32, 37, 55, 56, 66, 85, 96, 117, 134, 140, 157, 159, 186, 201, 202, 224, 231, 234, 247, 277, 284, 303, 327, 346, 352, 367, 399, 428, 439, 451, 473, 488, 515, 536, 563, 603, 617, 644, 655, 665, 696, 728, 743, 768, 812, 821, 823, 844, 864, 865, 882, 913, 927, 942, 950, 983, 991, 997, 1008, 1018, 1025, 1034, 1049, 1070, 1082, 1094, 1114, 1123, 1144, 1162, 1168, 1196, 1228, 1240, 1261, 1266, 1287, 1306, 1324, 1332, 1338, 1347, 1360, 1377, 1381, 1386, 1402, 1424, 1425, 1446, 1466, 1467, 1483, 1487, 1505, 1515, 1563, 1613, 1635, 1661, 1758, 2282, 2943, 2994, 2995, 3058, 3061, 3072, 3084, 3085, 3110, 3125, 3161, 3162, 3238, 3412, 3473, 3508, 3544, 3595, 3596, 3730
Zero-point energy: 216.9 kcal/mol
Entropy at 298.15 K (vibrations below 60 cm^-1 counted as 60): 680.7 J/(mol K)
Rotational constants (GHz): 0.290, 0.169, 0.132

### CSc1cc([C@](NO)([C@@H]2CN[C@H](CN)C2)[C@@H](C#N)C(N)=O)sn1, C13H20N6O2S2

Harmonic vibrations (cm^-1): 23, 43, 46, 53, 64, 77, 83, 96, 109, 133, 141, 157, 163, 169, 192, 200, 215, 222, 236, 252, 266, 294, 299, 308, 322, 346, 389, 394, 412, 428, 450, 452, 463, 471, 484, 550, 586, 591, 656, 665, 680, 717, 728, 743, 757, 788, 816, 828, 835, 846, 857, 863, 878, 901, 922, 938, 957, 983, 997, 1001, 1012, 1020, 1038, 1053, 1066, 1078, 1100, 1110, 1125, 1142, 1162, 1169, 1190, 1219, 1245, 1261, 1274, 1292, 1310, 1315, 1318, 1340, 1342, 1354, 1363, 1378, 1383, 1394, 1403, 1421, 1429, 1466, 1476, 1483, 1500, 1508, 1522, 1534, 1558, 1622, 1644, 1777, 2286, 2963, 3049, 3059, 3061, 3062, 3079, 3088, 3101, 3109, 3130, 3162, 3163, 3222, 3495, 3501, 3521, 3525, 3592, 3696, 3800
Zero-point energy: 216.7 kcal/mol
Entropy at 298.15 K (vibrations below 60 cm^-1 counted as 60): 683.6 J/(mol K)
Rotational constants (GHz): 0.266, 0.209, 0.146

### CN(c1nnn(/C=N\c2ncn[nH]2)n1)[C@H](C=O)Oc1ncc[nH]1, C10H11N11O2

Harmonic vibrations (cm^-1): 27, 42, 53, 62, 70, 80, 95, 104, 121, 128, 144, 155, 174, 213, 234, 254, 284, 310, 357, 374, 381, 430, 488, 535, 564, 602, 629, 639, 668, 674, 676, 699, 728, 743, 758, 769, 775, 787, 798, 841, 860, 863, 912, 918, 932, 987, 1002, 1020, 1021, 1047, 1071, 1086, 1111, 1126, 1136, 1150, 1160, 1195, 1204, 1217, 1232, 1251, 1275, 1292, 1321, 1332, 1350, 1366, 1374, 1394, 1410, 1420, 1432, 1459, 1467, 1478, 1504, 1522, 1538, 1549, 1552, 1608, 1626, 1738, 1799, 2958, 3042, 3069, 3131, 3172, 3190, 3266, 3274, 3292, 3426, 3506
Zero-point energy: 156.0 kcal/mol
Entropy at 298.15 K (vibrations below 60 cm^-1 counted as 60): 606.2 J/(mol K)
Rotational constants (GHz): 0.344, 0.263, 0.166

### FC(F)c1cnnc(OCn2ccnc2)n1, C8H7F2N5O

Harmonic vibrations (cm^-1): 15, 27, 42, 69, 116, 136, 158, 195, 234, 286, 323, 376, 414, 490, 556, 576, 614, 632, 668, 686, 715, 734, 766, 797, 820, 843, 881, 910, 924, 940, 1023, 1033, 1059, 1072, 1095, 1110, 1119, 1132, 1156, 1199, 1260, 1290, 1314, 1324, 1371, 1383, 1391, 1411, 1431, 1441, 1483, 1501, 1540, 1554, 1597, 1615, 3114, 3135, 3180, 3224, 3260, 3268, 3282
Zero-point energy: 101.9 kcal/mol
Entropy at 298.15 K (vibrations below 60 cm^-1 counted as 60): 484.4 J/(mol K)
Rotational constants (GHz): 1.271, 0.253, 0.249